# Computed proton affinities of CC(=O)NC1CCC(=O)C(OC(C)=O)C1 (gas phase, 298.15 K, from a machine-learned potential, ±3 kJ/mol)

ion formed                        atom  proton affinity (kJ/mol)
CC(=O)OC1CC(NC(C)=[OH+])CCC1=O    O     911.1
CC(=O)NC1CCC(=O)C(OC(C)=[OH+])C1  O     859.6